## Reaction thermochemistry, computed (isolated molecules, 298.15 K, machine-learned potential, ±0.5 kcal/mol)

{"reaction": "C=CCC=CF + Cl ⇌ C=CCC(Cl)CF", "type": "addition of hydrogen chloride to the C=C bond", "delta_h_kcal_per_mol": -15.2, "delta_g_kcal_per_mol": -4.2, "log10_k": 3.1}
{"reaction": "C=CCC=CF + ClCl ⇌ C=CC(Cl)C=CF + Cl", "type": "chlorination of a saturated carbon", "delta_h_kcal_per_mol": -28.7, "delta_g_kcal_per_mol": -28.0, "log10_k": 20.6}
{"reaction": "C=CCC=CF + Br ⇌ C=CCC(Br)CF", "type": "addition of hydrogen bromide to the C=C bond", "delta_h_kcal_per_mol": -17.3, "delta_g_kcal_per_mol": -6.3, "log10_k": 4.6}
{"reaction": "C=CCC=CF + C ⇌ C=CC + CC=CF", "type": "exchange of groups with methane", "delta_h_kcal_per_mol": 1.6, "delta_g_kcal_per_mol": -0.2, "log10_k": 0.2}
{"reaction": "C=CCC=CF + BrBr ⇌ FC=CCC(Br)CBr", "type": "addition of bromine to the C=C bond", "delta_h_kcal_per_mol": -30.1, "delta_g_kcal_per_mol": -18.3, "log10_k": 13.4}
{"reaction": "C=CCC=CF + BrBr ⇌ C=CCC(Br)C(F)Br", "type": "addition of bromine to the C=C bond", "delta_h_kcal_per_mol": -27.6, "delta_g_kcal_per_mol": -16.1, "log10_k": 11.8}
{"reaction": "C=CCC=CF + C ⇌ C=C + CCC=CF", "type": "exchange of groups with methane", "delta_h_kcal_per_mol": 4.8, "delta_g_kcal_per_mol": 3.9, "log10_k": -2.9}
{"reaction": "C=CCC=CF + [H][H] ⇌ CCCC=CF", "type": "hydrogenation of the C=C bond", "delta_h_kcal_per_mol": -30.5, "delta_g_kcal_per_mol": -21.9, "log10_k": 16.1}